**Proton affinities (computed, gas phase, 298.15 K, machine-learned potential, ±0.02 eV)**

CSCC(C)S:

ion formed: atom, proton affinity (eV)
C[SH+]CC(C)S: S, 8.859

CSCC(C)S(C)(=O)=O:

C[SH+]CC(C)S(C)(=O)=O: S, 8.920
CSCC(C)S(C)(=O)=[OH+]: O, 8.887